Tautomeric equilibria, calculated (gas phase, 298.15 K, ±0.9 to 2 kJ/mol)

tautomer A	tautomer B	ΔH (A to B) (kJ/mol)	ΔG (A to B) (kJ/mol)	B at equilibrium (%)
CC(=O)NC(=O)Cc1ccco1	C=C(O)N=C(O)Cc1ccco1	135	136	<1
CC(=O)NC(=O)Cc1ccco1	C=C(O)NC(O)=Cc1ccco1	152	153	<1
CC(=O)NC(=O)Cc1ccco1	CC(=O)NC(O)=Cc1ccco1	50	50	<1
CC(=O)NC(=O)Cc1ccco1	CC(O)=NC(=O)Cc1ccco1	38	38	<1
CC(=O)NC(C)=O	C=C(O)NC(C)=O	72	74	<1
CC(=O)NC(C)=O	C=C(O)NC(=C)O	185	189	<1
CC(=O)NC(C)=O	C=C(O)N=C(C)O	125	128	<1
CC(=O)NC(C)=O	CC(=O)N=C(C)O	32	34	<1
CC(=O)NCC(=O)CCl	CC(O)=NCC(=O)CCl	57	60	<1
CC(=O)NCC(=O)CCl	C=C(O)NCC(O)=CCl	134	140	<1
CC(=O)NCC(=O)CCl	CC(O)=NCC(O)=CCl	89	93	<1
CC(=O)NCC(=O)CCl	CC(=O)NCC(O)=CCl	28	34	<1
CC(=O)O (acetic acid)	C=C(O)O	111	112	<1